Bond strengths (calculated, gas phase, 298.15 K, machine-learned potential, ±0.02 eV)

OCc1cccc(O)n1:

bond: radicals formed | bond dissociation enthalpy (eV)
- C-H: O[CH]c1cccc(O)n1 + [H] | 3.433
- C-O: [OH] + [CH2]c1cccc(O)n1 | 3.604
- O-H: [O]c1cccc(CO)n1 + [H] | 4.106
- C-C: [CH2]O + Oc1ccc[c]n1 | 4.251
- O-H: [O]Cc1cccc(O)n1 + [H] | 4.585
- C-H: OCc1c[c]cc(O)n1 + [H] | 4.887
- C-H: OCc1[c]ccc(O)n1 + [H] | 4.982
- C-O: OCc1ccc[c]n1 + [OH] | 4.994
- C-H: OCc1cc[c]c(O)n1 + [H] | 5.020

Nc1cccnc1:

- N-H: [NH]c1cccnc1 + [H] | 3.953
- C-N: [NH2] + [c]1cccnc1 | 4.516
- C-H: Nc1[c]nccc1 + [H] | 4.608
- C-H: Nc1cc[c]nc1 + [H] | 4.699
- C-H: Nc1[c]ccnc1 + [H] | 4.878
- C-H: Nc1c[c]cnc1 + [H] | 4.889

NCc1ccccc1O:

- C-N: [NH2] + [CH2]c1ccccc1O | 3.403
- C-H: N[CH]c1ccccc1O + [H] | 3.708
- O-H: NCc1ccccc1[O] + [H] | 3.920
- C-C: [CH2]N + Oc1[c]cccc1 | 4.386
- N-H: [NH]Cc1ccccc1O + [H] | 4.428
- C-H: NCc1[c]cccc1O + [H] | 4.865
- C-H: NCc1cc[c]cc1O + [H] | 4.879
- C-H: NCc1c[c]ccc1O + [H] | 4.924
- C-H: NCc1ccc[c]c1O + [H] | 4.968
- C-O: NCc1[c]cccc1 + [OH] | 5.059

CN=CC(F)(F)F:

- C-N: [CH3] + [N]=CC(F)(F)F | 3.369
- C-H: [CH2]N=CC(F)(F)F + [H] | 3.856
- C-C: [CH]=NC + F[C](F)F | 4.064
- C-H: CN=[C]C(F)(F)F + [H] | 4.312
- C-F: CN=C[C](F)F + [F] | 5.052

C#CC1CCCC(C)O1:

- C-H: C#C[C]1CCCC(C)O1 + [H] | 3.720
- C-C: C#CC1CCC[CH]O1 + [CH3] | 3.881
- C-H: C#CC1CCC[C](C)O1 + [H] | 4.147
- C-H: C#CC1C[CH]CC(C)O1 + [H] | 4.313
- C-H: C#CC1CC[CH]C(C)O1 + [H] | 4.361
- C-H: C#CC1[CH]CCC(C)O1 + [H] | 4.379
- C-H: C#CC1CCCC([CH2])O1 + [H] | 4.462
- C-C: [C]#C + CC1CCC[CH]O1 | 5.209
- C-H: [C]#CC1CCCC(C)O1 + [H] | 5.744

ON=CC1CCSC1:

- N-O: [OH] + [N]=CC1CCSC1 | 2.687
- C-H: ON=C[C]1CCSC1 + [H] | 3.615
- O-H: [O]N=CC1CCSC1 + [H] | 3.648
- C-H: ON=CC1[CH]SCC1 + [H] | 3.944
- C-H: ON=CC1C[CH]SC1 + [H] | 3.961
- C-C: [CH]=NO + [CH]1CCSC1 | 4.125
- C-H: ON=CC1[CH]CSC1 + [H] | 4.284
- C-H: ON=[C]C1CCSC1 + [H] | 4.530

NCN=CF:

- C-N: [NH2] + [CH2]N=CF | 3.386
- C-H: N[CH]N=CF + [H] | 3.452
- C-N: [CH2]N + [N]=CF | 3.465
- N-H: [NH]CN=CF + [H] | 4.400
- C-H: NCN=[C]F + [H] | 4.492
- C-F: [CH]=NCN + [F] | 5.131

NC(=O)C1SCCC1O:

- C-C: N[C]=O + OC1[CH]SCC1 | 3.485
- C-H: NC(=O)[C]1SCCC1O + [H] | 3.673
- C-H: NC(=O)C1SCC[C]1O + [H] | 4.016
- C-H: NC(=O)C1S[CH]CC1O + [H] | 4.035
- C-O: NC(=O)C1[CH]CCS1 + [OH] | 4.198
- C-H: NC(=O)C1SC[CH]C1O + [H] | 4.353
- C-N: [NH2] + O=[C]C1SCCC1O | 4.448
- O-H: NC(=O)C1SCCC1[O] + [H] | 4.692
- N-H: [NH]C(=O)C1SCCC1O + [H] | 4.950